**Calculated geometry (isolated molecules, Å, at the energy minimum)**

CC[C@@H]1CN[C@@H]2[C@H]1CCC[C@H]2C(=O)Nc1cnncc1F, C15H21FN4O:

Rotational constants (GHz): 0.630, 0.167, 0.137

42
CC[C@@H]1CN[C@@H]2[C@H]1CCC[C@H]2C(=O)Nc1cnncc1F
H -3.2921 0.7794 -2.5563
H -1.6474 -1.0867 -2.4047
H -2.9980 1.1915 -0.8816
H -2.9156 -1.2848 -1.2217
H 1.3225 4.0459 -1.4794
H 1.2840 2.1967 1.4924
H -1.4731 -0.2584 0.5198
N 1.0507 0.3960 0.4219
C 0.3641 -4.7238 1.1696
N 1.9946 -5.7318 2.4631
H -1.4699 2.1601 0.4083
C -2.5292 0.7762 -1.7776
H 1.2957 5.3404 -0.2950
H -0.9980 1.2805 -3.1817
H 0.8612 -1.3750 1.0366
H -0.0977 1.2350 1.9798
C 1.1736 4.2663 -0.4235
N 0.9023 -5.8144 1.7101
C -1.3494 1.6387 -2.2102
H 3.4308 -4.5045 3.2858
F 2.6052 -2.1976 2.3690
C -1.0313 -0.6855 -0.3890
H 0.6977 2.0009 -1.6874
C 2.5434 -4.5366 2.6698
H 0.7695 -0.3636 -1.5227
O -1.2923 -3.0777 -0.4953
H 1.9742 3.7788 0.1345
C -0.4307 2.3159 0.1096
H 1.9793 0.6324 0.0954
H -0.9670 4.2782 -0.5793
C -2.0767 -0.6500 -1.4986
C 0.8852 -3.4297 1.3441
H -0.3774 4.2286 1.0611
C 0.4768 1.5703 1.1163
C 0.1954 0.1657 -0.7582
H -0.5163 -4.8771 0.5695
N 0.3705 -2.2518 0.8326
H -1.6576 2.6766 -2.3551
C -0.6781 -2.1312 -0.0463
C -0.2036 3.8276 0.0596
C -0.1944 1.5782 -1.2172
C 2.0192 -3.3799 2.1319

CC[C@@H]1CN[C@@H]2[C@@H](NC)N[C@@H](C(N)=O)[C@H]12, C10H20N4O:

Rotational constants (GHz): 0.752, 0.515, 0.332

35
CC[C@@H]1CN[C@@H]2[C@@H](NC)N[C@@H](C(N)=O)[C@H]12
C -0.1361 -0.3441 0.5776
C 1.0686 1.4991 -0.4896
H 0.5000 -1.0321 -1.3965
N -1.2955 1.7766 0.1686
H 3.0972 -1.0212 0.8696
H 0.2977 1.6021 1.5342
H 1.3406 3.4883 -0.5960
C 2.5381 2.8640 0.9381
H -3.8767 -1.2987 -1.3118
H 1.8495 3.0285 1.7742
H 3.1401 1.9867 1.1624
H 0.0906 -0.7566 1.5602
C 1.5851 -2.1164 0.0559
C -1.6079 -0.6007 0.2026
N 1.8873 0.2950 -0.4585
H -3.6366 -3.0383 -1.2148
H -3.0580 0.8818 -0.5655
C -1.9266 -1.8869 -0.5463
N 1.8922 2.6778 -0.3523
H -1.4871 -2.7349 -0.0213
H 2.4914 0.2580 -1.2703
C -1.9877 0.6902 -0.5331
C -0.0063 1.2053 0.5683
C 0.9476 -0.8232 -0.4199
H 0.5431 1.6107 -1.4479
C -3.4268 -2.0933 -0.7162
H -1.4514 -1.8700 -1.5295
H -1.6276 0.6439 -1.5659
H -2.1721 -0.6103 1.1423
O 1.0703 -3.2011 -0.1517
H -1.8271 2.0055 0.9987
H 3.1845 -2.7522 1.1460
H 3.2034 3.7222 0.8750
N 2.7257 -1.9480 0.7616
H -3.9299 -2.1077 0.2517

CC[C@@H]1CN[C@H]2[C@@H](NC)N[C@@H](C(N)=O)[C@H]12, C10H20N4O:

Rotational constants (GHz): 0.691, 0.548, 0.336

35
CC[C@@H]1CN[C@H]2[C@@H](NC)N[C@@H](C(N)=O)[C@H]12
N -2.7350 0.6208 -0.2175
H 2.6289 0.7297 0.4210
C 1.3812 -0.5241 -0.8092
H -2.6735 2.1524 -1.6407
H 1.4624 -1.5062 -1.2772
H 0.4177 1.6661 0.3204
H 1.8966 1.3362 -1.8454
C -0.1371 -2.0379 1.9271
H -2.1603 -1.9164 2.0524
N -0.1877 1.2489 -1.6158
H -0.6810 -1.0234 -0.4736
C -1.6169 1.0907 0.5881
H 3.9035 0.2881 -1.7126
H -4.2190 1.3127 -1.5164
H -1.3816 0.6332 2.5911
O 0.8864 -2.6960 2.0011
C -0.0864 -0.5807 1.5071
H 1.1051 0.1866 -2.9157
H 4.8113 -0.2444 -0.3018
C -3.3823 1.7074 -0.9447
H 3.9627 -1.4226 -1.2993
H -1.4800 -3.5044 2.3611
C -0.3109 1.0222 -0.1862
C 3.9055 -0.4172 -0.8811
H -3.3944 0.1768 0.4070
C 0.0987 -0.4242 0.0086
H -0.9237 0.7050 -2.0573
H 0.7450 -0.1250 2.0496
N -1.3669 0.1519 1.7045
N -1.3719 -2.5275 2.1645
H -3.7496 2.5058 -0.2876
C 1.1109 0.5811 -1.9017
H 2.7030 -0.9847 0.8081
C 2.6594 -0.2729 -0.0180
H -1.8198 2.0920 0.9900

CC[C@@H]1CN[C@@H]2[C@@H]1CC[C@H](NC(=O)c1ccnnn1)[C@H]2P(C)C, C16H26N5OP:

Rotational constants (GHz): 0.490, 0.115, 0.101

49
CC[C@@H]1CN[C@@H]2[C@@H]1CC[C@H](NC(=O)c1ccnnn1)[C@H]2P(C)C
H 2.5643 -7.4412 -1.9113
C 0.7265 -0.0297 -1.8021
H 1.6875 1.6984 -0.9410
N -0.3679 -6.1022 -1.5495
C -0.0125 -0.4887 3.0575
H 1.3954 -0.7094 0.1159
H 1.6360 -0.3975 -2.2771
H -0.2064 5.6701 1.1230
H 0.2869 1.3056 1.0995
O 2.6580 -2.5841 -1.0461
H -1.6202 -0.5762 -0.3399
H -2.5791 1.5089 0.7013
H -0.4660 -2.7338 -0.7933
H 1.2629 4.0860 -1.0491
H 3.2810 -5.0097 -1.4934
H -2.7947 0.0017 2.5067
H -2.8814 -1.6309 3.2087
C 0.3926 5.5829 0.2166
H -0.1033 -1.0041 4.0133
H -0.4015 0.5246 3.1566
N -1.7236 1.7753 1.1791
N 0.5711 -7.0064 -1.7548
H 0.9219 2.0064 -2.4914
H -1.3121 1.6116 -1.4405
N -0.0592 -4.8363 -1.3248
C -0.4540 1.8924 -0.8158
H -0.1461 6.0884 -0.5858
P -0.9378 -1.4571 1.8016
C -0.7331 -0.3826 0.2813
H 1.0466 -0.4578 2.8007
H -3.3499 -1.3870 1.5325
C -1.4773 3.2088 0.9356
C -2.6571 -1.0590 2.3082
C 1.5053 -2.9927 -1.0485
C 1.8589 -6.6416 -1.7363
C -0.6108 1.1195 0.4943
C 0.5083 -0.8324 -0.5150
H -1.2268 3.8930 -1.1311
H 1.2254 3.6423 0.6459
C 0.6482 4.1263 -0.1478
C 0.8059 1.4723 -1.5467
H -2.4215 3.7488 0.9124
C 2.2536 -5.3392 -1.5120
C -0.6476 3.3553 -0.3768
H 1.3257 6.1191 0.3834
N 0.4157 -2.2449 -0.8363
H -0.1078 -0.2420 -2.4774
C 1.2177 -4.4491 -1.3055
H -0.8976 3.5980 1.7756

CC[C@@H]1CN[C@@H]2[C@H]1CC[C@@H](NC(=O)c1ccnnn1)[C@H]2P(C)C, C16H26N5OP:

Rotational constants (GHz): 0.578, 0.116, 0.111

49
CC[C@@H]1CN[C@@H]2[C@H]1CC[C@@H](NC(=O)c1ccnnn1)[C@H]2P(C)C
H -0.0613 -1.1205 -3.0970
P 0.7344 0.7298 -1.6672
H -4.0974 -2.8948 -2.8683
H -0.8642 2.0677 0.3048
C 2.4208 0.0627 -1.9825
H 2.1890 -0.6078 0.4270
H 1.5315 -1.7067 3.8302
H 1.7065 1.6019 1.2420
H 2.8489 -1.7076 2.6493
N -2.2250 0.0104 -0.7880
H 2.7441 0.4346 -2.9548
C -3.7189 -0.8215 -2.4660
H 0.1068 -1.4341 -0.7406
C 3.6558 2.1923 3.2171
C 0.1738 -0.4300 -0.3067
N -3.9812 0.4502 -2.7728
H -0.1492 2.1439 2.6882
H 1.5578 0.6473 3.8784
O -2.3877 -2.2381 -1.1145
C -2.7090 -1.0885 -1.3800
H 3.9124 0.4459 1.9739
C -0.2011 1.1875 2.1645
C -1.2092 -0.0517 0.2504
H -1.5010 -0.8433 0.9426
H 0.9859 -2.4361 1.4286
H 0.4658 0.2990 -4.0230
N -4.8454 0.7393 -3.7323
H 3.1354 2.7998 2.4768
N -5.4615 -0.2146 -4.4035
C -1.1691 1.2752 0.9938
H 4.7072 2.4755 3.1974
H 2.4358 -1.0291 -2.0034
H -1.1044 0.3143 -3.2348
H 4.0288 0.1301 3.6905
C -5.2131 -1.4979 -4.1133
N 0.8896 -1.5107 1.8263
C 2.0157 0.2682 2.9613
C 1.8700 -1.2720 2.8909
H -2.1720 1.5148 1.3523
H -0.5814 0.4522 2.8763
H 3.2569 2.4530 4.1980
C 3.4762 0.7059 2.9436
H -5.7560 -2.2159 -4.7108
C -4.3260 -1.8723 -3.1262
H 3.1323 0.4183 -1.2402
C 1.1815 -0.4667 0.8424
C -0.0775 -0.0294 -3.1364
C 1.2085 0.7698 1.7450
H -2.5598 0.8994 -1.1293

CC[C@@H]1CN[C@@H]2[C@H]1CC[C@H](NC(=O)c1ccnnn1)[C@@H]2P(C)C, C16H26N5OP:

Rotational constants (GHz): 0.322, 0.158, 0.128

49
CC[C@@H]1CN[C@@H]2[C@H]1CC[C@H](NC(=O)c1ccnnn1)[C@@H]2P(C)C
H -0.8961 -0.6733 -1.0569
H 0.0750 1.7344 1.8899
C 0.1135 -0.3853 1.5015
C -1.4884 0.2070 3.7253
H -2.4010 -2.6097 3.2471
H 2.3106 1.8860 1.5156
C -1.5061 -2.3698 2.6733
C 2.6466 4.3056 -1.7273
H 2.0354 1.6375 -1.4288
C 0.3576 1.0571 1.0720
C 2.7014 3.4327 -0.4811
C -3.8542 -3.4812 -3.3451
H 0.0774 3.4773 -0.0406
C -1.1451 -2.6797 -0.9094
H 0.6257 -2.3589 0.8189
C 2.6164 0.0378 0.4627
H 1.5047 -0.4806 -1.2928
C 1.8373 1.3322 0.7022
C 0.4938 -1.3715 0.3803
C -2.2185 -2.5736 -1.9632
N -0.3676 1.3912 -0.1597
H -0.0305 2.8095 -1.6823
N -0.5822 -1.5123 -0.5852
H 3.5465 0.2661 -0.0623
H -1.4277 1.2868 3.5973
H 3.7233 3.0766 -0.3272
H -2.3865 -0.0059 4.3046
H -4.4583 -4.2756 -3.7596
C 1.7685 2.2344 -0.5513
H -2.6716 -4.6708 -1.9553
N -3.4144 -1.2257 -3.3984
H 2.3670 -1.8377 -0.5980
C 1.7876 -0.9487 -0.3491
H 3.3549 5.1303 -1.6642
C 0.2876 2.5942 -0.6638
O -0.8739 -3.7743 -0.4294
H 1.6530 4.7312 -1.8674
C -2.8972 -3.7035 -2.3772
N -4.1021 -2.2624 -3.8399
H 0.7696 -0.5924 2.3555
H -0.6317 -2.5132 3.3125
P -1.6318 -0.6321 2.0938
H -0.6177 -0.1364 4.2876
H 2.4445 4.0275 0.4003
H -1.4474 -3.0570 1.8302
H 2.9016 -0.4131 1.4162
H 2.8869 3.7241 -2.6182
H -1.3549 1.5331 0.0188
N -2.4814 -1.3680 -2.4721